Bond lengths and angles, calculated (isolated molecules, atoms numbered as in the SMILES, hydrogens last)

**O=C[C@@H]1C[C@H]1/C=C\CF**

bond   length (Å)
O1=C2  1.208
C2-C3  1.471
C3-C4  1.507
C4-C5  1.494
C5-C6  1.473
C6=C7  1.335
C7-C8  1.491
C8-F9  1.384
C5-C3  1.527

angle     value (degrees)
O1-C2-C3  124.6
C2-C3-C4  118.0
C2-C3-C5  116.3
C4-C3-C5  59.0
C3-C4-C5  61.2
C4-C5-C6  118.8
C4-C5-C3  59.8
C6-C5-C3  116.4
C5-C6-C7  128.9
C6-C7-C8  130.0
C7-C8-F9  113.5

**CO[C@@H]1CCC[C@@H](SC)C[C@H]1CN**

bond     length (Å)
C1-O2    1.408
O2-C3    1.427
C3-C4    1.526
C4-C5    1.529
C5-C6    1.528
C6-C7    1.526
C7-S8    1.818
S8-C9    1.801
C7-C10   1.526
C10-C11  1.531
C11-C12  1.526
C12-N13  1.463
C11-C3   1.525

angle        value (degrees)
C1-O2-C3     113.3
O2-C3-C4     110.8
O2-C3-C11    105.5
C4-C3-C11    115.2
C3-C4-C5     115.0
C4-C5-C6     113.7
C5-C6-C7     115.4
C6-C7-S8     106.4
C6-C7-C10    114.7
S8-C7-C10    111.7
C7-S8-C9     100.2
C7-C10-C11   113.4
C10-C11-C12  110.8
C10-C11-C3   114.6

**CO[C@@H]1CCC[C@H](SC)C[C@@H]1CN**

bond     length (Å)
C1-O2    1.409
O2-C3    1.422
C3-C4    1.531
C4-C5    1.529
C5-C6    1.529
C6-C7    1.532
C7-S8    1.816
S8-C9    1.799
C7-C10   1.530
C10-C11  1.532
C11-C12  1.536
C12-N13  1.456
C11-C3   1.524

angle        value (degrees)
C1-O2-C3     113.7
O2-C3-C4     112.1
O2-C3-C11    106.8
C4-C3-C11    114.7
C3-C4-C5     113.5
C4-C5-C6     114.9
C5-C6-C7     115.0
C6-C7-S8     105.8
C6-C7-C10    114.4
S8-C7-C10    112.7
C7-S8-C9     100.2
C7-C10-C11   113.8
C10-C11-C12  108.9
C10-C11-C3   114.8

**O=[N+]([O-])c1nccc(CCCC2CCC2)n1**

bond     length (Å)
O1=N2    1.218
N2-O3    1.218
N2-C4    1.484
C4:N5    1.316
N5:C6    1.337
C6:C7    1.386
C7:C8    1.393
C8-C9    1.497
C9-C10   1.531
C10-C11  1.523
C11-C12  1.512
C12-C13  1.547
C13-C14  1.544
C14-C15  1.544
C8:N16   1.342
N16:C4   1.314
C15-C12  1.545

angle       value (degrees)
O1-N2-O3    126.8
O1-N2-C4    116.5
O3-N2-C4    116.6
N2-C4-N5    114.6
N2-C4-N16   114.6
N5-C4-N16   130.8
C4-N5-C6    113.6
N5-C6-C7    122.3
C6-C7-C8    117.9
C7-C8-C9    123.3
C7-C8-N16   120.3
C9-C8-N16   116.4
C8-C9-C10   111.5
C9-C10-C11  113.1

**CO/C(=C\CC(C)=O)C1CC1**

bond     length (Å)
C1-O2    1.421
O2-C3    1.374
C3=C4    1.338
C4-C5    1.500
C5-C6    1.520
C6-C7    1.506
C6=O8    1.211
C3-C9    1.481
C9-C10   1.499
C10-C11  1.500
C11-C9   1.512

angle       value (degrees)
C1-O2-C3    116.7
O2-C3-C4    118.3
O2-C3-C9    116.8
C4-C3-C9    124.9
C3-C4-C5    124.2
C4-C5-C6    109.2
C5-C6-C7    116.3
C5-C6-O8    121.4
C7-C6-O8    122.4
C3-C9-C10   121.1
C3-C9-C11   120.3
C10-C9-C11  59.8
C9-C10-C11  60.6
C10-C11-C9  59.7

**C=C/C=C(/C)O**

bond   length (Å)
C1=C2  1.340
C2-C3  1.449
C3=C4  1.345
C4-C5  1.488
C4-O6  1.364

angle     value (degrees)
C1-C2-C3  124.1
C2-C3-C4  125.7
C3-C4-C5  124.6
C3-C4-O6  124.5
C5-C4-O6  110.9